**Proton affinities, computed (isolated molecules, 298.15 K, ±2 kJ/mol)**

**CC(CC(N)=O)OC(=O)CCC(=O)O**

ion formed: atom, proton affinity (kJ/mol)
CC(CC(N)=[OH+])OC(=O)CCC(=O)O: O, 945.6
CC(CC(N)=O)OC(=O)CCC(O)=[OH+]: O, 904.2
CC(CC(N)=O)OC(=[OH+])CCC(=O)O: O, 902.8

**CC(CC1CC1)OC(=O)CP(C)C**

CC(CC1CC1)OC(=O)C[PH+](C)C: P, 962.4
CC(CC1CC1)OC(=[OH+])CP(C)C: O, 878.4
CC(CC1CC1)[OH+]C(=O)CP(C)C: O, 817.2